# Electron affinities of radicals, calculated (isolated molecules, 298.15 K, from a machine-learned potential, ±0.02 eV)

radical	anion	electron affinity (eV)
O=C([CH]F)OCCc1ccccc1	O=C([CH-]F)OCCc1ccccc1	1.794
O=C([CH]F)OCCl	O=C([CH-]F)OCCl	2.102
O=C([CH]F)OCO	O=C([CH-]F)OCO	2.035
O=C([CH]F)OCc1ccccc1	O=C([CH-]F)OCc1ccccc1	1.807
O=C([CH]N[N+](=O)[O-])OCF	O=C([CH-]N[N+](=O)[O-])OCF	2.552
O=C([CH]O)OCBr	O=C([CH-]O)OCBr	1.811
[O]CC(=O)OCBr	O=C(C[O-])OCBr	2.753
O=C([CH]O)OCC(F)(F)F	O=C([CH-]O)OCC(F)(F)F	1.648
[O]CC(=O)OCC(F)(F)F	O=C(C[O-])OCC(F)(F)F	2.765
O=C([CH]O)OCC(F)F	O=C([CH-]O)OCC(F)F	1.624
[O]CC(=O)OCC(F)F	O=C(C[O-])OCC(F)F	2.794